# Electron affinities of radicals (calculated, isolated molecules, 298.15 K, machine-learned potential, ±0.5 kcal/mol)

| radical | anion | electron affinity (kcal/mol) |
| --- | --- | --- |
| CC#CC([O])=O | CC#CC(=O)[O-] | 82.9 |
| [CH2]C(=O)C=C(C)CCl | [CH2-]C(=O)C=C(C)CCl | 52.8 |
| [S]CN=CCC1CC1 | [S-]CN=CCC1CC1 | 51.0 |